## Electron affinities of radicals (computed, gas phase, 298.15 K, from a machine-learned potential, ±0.02 eV)

| radical | anion | electron affinity (eV) |
| --- | --- | --- |
| C[Si](C)(C)C1=CC(=O)[N]C(=O)N1 | C[Si](C)(C)c1cc(=O)[n-]c(=O)[nH]1 | 3.838 |
| C[Si](C)(C)C1=CC(=O)NC(=O)[N]1 | C[Si](C)(C)c1cc(=O)[nH]c(=O)[n-]1 | 3.490 |
| CSc1cccc(C(=O)O[CH]C(=O)O)c1 | CSc1cccc(C(=O)O[CH-]C(=O)O)c1 | 2.106 |
| CSc1cccc(C(=O)OCC([O])=O)c1 | CSc1cccc(C(=O)OCC(=O)[O-])c1 | 3.948 |
| CSC=C[C](C=O)CF | CSC=C[C-](C=O)CF | 2.270 |
| NCC1=Cc2cccc(Br)c2[N]1 | NCc1cc2cccc(Br)c2[n-]1 | 2.857 |
| [CH2]C(=O)NCNS(=O)(=O)CC(=O)O | [CH2-]C(=O)NCNS(=O)(=O)CC(=O)O | 2.918 |
| CC(=O)[N]CNS(=O)(=O)CC(=O)O | CC(=O)[N-]CNS(=O)(=O)CC(=O)O | 3.834 |
| CC(=O)NC[N]S(=O)(=O)CC(=O)O | CC(=O)NC[N-]S(=O)(=O)CC(=O)O | 4.165 |
| CC(=O)NCNS(=O)(=O)[CH]C(=O)O | CC(=O)NCNS(=O)(=O)[CH-]C(=O)O | 3.563 |
| CC(=O)NCNS(=O)(=O)CC([O])=O | CC(=O)NCNS(=O)(=O)CC(=O)[O-] | 4.642 |